## Calculated electron affinities of radicals (isolated molecules, 298.15 K, machine-learned potential, ±2 kJ/mol)

| radical | anion | electron affinity (kJ/mol) |
| --- | --- | --- |
| [CH2]S(=O)(=O)c1cccnc1C(=O)O | [CH2-]S(=O)(=O)c1cccnc1C(=O)O | 254 |
| CS(=O)(=O)c1cccnc1C([O])=O | CS(=O)(=O)c1cccnc1C(=O)[O-] | 401 |